Conformers (computed, isolated molecules, atoms numbered as in the SMILES, hydrogens last, ±0.1 kcal/mol)

FC(F)(F)[C@H]1C[C@H]2CC[C@@H]2[C@H]1CSc1cnccn1

conformer	shape	energy above the lowest (kcal/mol)
1	F1-C2-C5-C6 -66°; C10-C11-C12-S13 -67°; C11-C12-S13-C14 85°; C12-S13-C14-C15 -165°	0.00
2	F1-C2-C5-C6 -66°; C10-C11-C12-S13 -63°; C11-C12-S13-C14 -78°; C12-S13-C14-C15 177°	0.18
3	F1-C2-C5-C6 54°; C10-C11-C12-S13 -63°; C11-C12-S13-C14 -79°; C12-S13-C14-C15 178°	0.20
4	F1-C2-C5-C6 173°; C10-C11-C12-S13 -167°; C11-C12-S13-C14 78°; C12-S13-C14-C15 -178°	1.22
5	F1-C2-C5-C6 55°; C10-C11-C12-S13 -62°; C11-C12-S13-C14 -179°; C12-S13-C14-C15 177°	1.41

O=C(Nc1ccc(O)c(/C=N/O)c1)C1CCC1

conformer	shape	energy above the lowest (kcal/mol)
1	O1-C2-N3-C4 1°; C2-N3-C4-C5 176°; C6-C7-O8-H21 180°; C7-C9-C10-N11 0°; C10-N11-O12-H23 -180°; hydrogen bond O8-H···N11 1.82 Å	0.00
2	O1-C2-N3-C4 1°; C2-N3-C4-C5 -2°; C6-C7-O8-H21 180°; C7-C9-C10-N11 0°; C10-N11-O12-H23 -180°; hydrogen bond O8-H···N11 1.83 Å	0.88
3	O1-C2-N3-C4 5°; C2-N3-C4-C5 -15°; C6-C7-O8-H21 -180°; C7-C9-C10-N11 -1°; C10-N11-O12-H23 180°; hydrogen bond O8-H···N11 1.83 Å	1.78
4	O1-C2-N3-C4 0°; C2-N3-C4-C5 179°; C6-C7-O8-H21 180°; C7-C9-C10-N11 1°; C10-N11-O12-H23 -179°; hydrogen bond O8-H···N11 1.81 Å	2.02

C=Cc1ccc2c(c1)CC2

conformer	shape	energy above the lowest (kcal/mol)
1	C1-C2-C3-C4 179°	0.00
2	C1-C2-C3-C4 11°	0.23

O=C1OC[C@H](CF)[C@H]1C1CC1

conformer	shape	energy above the lowest (kcal/mol)
1	C4-C5-C6-F7 -62°; C5-C8-C9-C10 -158°	0.00
2	C4-C5-C6-F7 -176°; C5-C8-C9-C10 85°	0.60
3	C4-C5-C6-F7 -175°; C5-C8-C9-C10 -161°	0.93
4	C4-C5-C6-F7 61°; C5-C8-C9-C10 48°	1.45
5	C4-C5-C6-F7 175°; C5-C8-C9-C10 -160°	1.83